A distorted molecule, calculated positions (Å) and forces (eV/Å, ±0.009). Atoms in the order of the SMILES, hydrogens last

# C=C(C)/C=C/[C@H](C=O)c1ccc(F)cc1

Energy above the relaxed shape: 0.62 eV

28
positions, forces
C -0.88 3.50 -0.21 0.85 -0.72 0.52
C 0.26 2.78 0.09 -0.68 1.70 -0.96
C 1.60 3.53 0.15 -0.77 -2.44 -0.95
C 0.20 1.33 0.22 -1.62 0.86 -0.26
C 1.22 0.54 0.44 2.27 0.91 0.71
C 1.13 -0.90 0.66 2.31 -1.13 -1.06
C 2.33 -1.63 -0.08 -0.84 0.82 0.04
O 3.16 -1.08 -0.75 -0.19 -0.11 0.31
C -0.12 -1.53 0.19 -1.76 -1.13 2.17
C -1.03 -2.03 1.16 0.21 0.52 -0.36
C -2.25 -2.57 0.78 -0.82 -1.18 0.94
C -2.54 -2.69 -0.58 -1.40 -0.34 0.01
F -3.76 -3.25 -0.96 1.55 0.65 0.50
C -1.68 -2.24 -1.56 0.19 0.04 1.96
C -0.48 -1.68 -1.12 1.47 0.68 -2.73
H -1.85 3.00 -0.28 0.35 0.25 -0.01
H -0.84 4.60 -0.31 -0.04 -0.61 0.01
H 1.50 4.56 -0.02 -0.28 1.39 -0.07
H 2.06 3.31 1.07 0.64 0.07 1.42
H 2.28 3.12 -0.59 -0.13 0.08 -0.14
H -0.81 0.88 0.11 0.49 0.34 0.07
H 2.25 0.99 0.54 -1.19 -0.61 -0.16
H 1.32 -1.16 1.71 -0.29 0.10 0.03
H 2.29 -2.72 0.02 0.11 -0.35 0.10
H -0.78 -1.93 2.22 -0.11 -0.11 -0.29
H -2.96 -3.02 1.55 0.97 0.84 -1.26
H -1.95 -2.32 -2.56 -0.20 -0.11 -1.50
H 0.26 -1.32 -1.90 -1.10 -0.40 0.96

Bond to hydrogen, length, relaxed length, force on H away from its neighbour:
C1–H16 1.09 1.08 -0.42
C1–H17 1.11 1.09 -0.61
C3–H18 1.05 1.09 1.40
C3–H19 1.05 1.09 1.51
C3–H20 1.09 1.08 -0.02
C4–H21 1.11 1.09 -0.59
C5–H22 1.13 1.08 -1.34
C6–H23 1.10 1.10 -0.05
C7–H24 1.10 1.10 0.35
C10–H25 1.09 1.08 -0.32
C11–H26 1.14 1.08 -1.79
C14–H27 1.04 1.08 1.50
C15–H28 1.13 1.08 -1.51